Effects of one substituent (calculated, isolated molecules, 298.15 K, ±2 kJ/mol)

**Bond dissociation enthalpy**

substituent: molecule, product, bond dissociation enthalpy (kJ/mol)
nitro: C=CCC(=O)NC[N+](=O)[O-], [CH2]C=C + O=[C]NC[N+](=O)[O-], 320
ethynyl: C#CCNC(=O)CC=C, C#CCN[C]=O + [CH2]C=C, 309
methylthio: C=CCC(=O)NCSC, [CH2]C=C + CSCN[C]=O, 308
dimethylamino: C=CCC(=O)NCN(C)C, [CH2]C=C + CN(C)CN[C]=O, 303
carboxy: C=CCC(=O)NCC(=O)O, [CH2]C=C + O=[C]NCC(=O)O, 308
H: C=CCC(=O)NC, [CH2]C=C + CN[C]=O, 303
formyl: C=CCC(=O)NCC=O, [CH2]C=C + O=[C]NCC=O, 311
4-chlorophenyl: C=CCC(=O)NCc1ccc(Cl)cc1, [CH2]C=C + O=[C]NCc1ccc(Cl)cc1, 310

substituent: molecule, product, bond dissociation enthalpy (kJ/mol)
cyano: N#CC1=CC1c1cccs1, N#CC1=C[C]1c1cccs1 + [H], 368
4-nitrophenyl: O=[N+]([O-])c1ccc(C2=CC2c2cccs2)cc1, O=[N+]([O-])c1ccc(C2=C[C]2c2cccs2)cc1 + [H], 360
formyl: O=CC1=CC1c1cccs1, O=CC1=C[C]1c1cccs1 + [H], 337
H: C1=CC1c1cccs1, C1=C[C]1c1cccs1 + [H], 382
chloromethyl: ClCC1=CC1c1cccs1, ClCC1=C[C]1c1cccs1 + [H], 382
2-hydroxyethyl: OCCC1=CC1c1cccs1, OCCC1=C[C]1c1cccs1 + [H], 382

**Oxidation of the C(=O)-H group with hydrogen peroxide with OO**

substituent: molecule, product, reaction enthalpy (kJ/mol)
methyl: CCC(C=O)Oc1ccccc1, CCC(Oc1ccccc1)C(=O)O + O, -364
cyano: N#CCC(C=O)Oc1ccccc1, N#CCC(Oc1ccccc1)C(=O)O + O, -363
isopropyl: CC(C)CC(C=O)Oc1ccccc1, CC(C)CC(Oc1ccccc1)C(=O)O + O, -364
H: CC(C=O)Oc1ccccc1, CC(Oc1ccccc1)C(=O)O + O, -364
ethyl: CCCC(C=O)Oc1ccccc1, CCCC(Oc1ccccc1)C(=O)O + O, -364
tert-butyl: CC(C)(C)CC(C=O)Oc1ccccc1, CC(C)(C)CC(Oc1ccccc1)C(=O)O + O, -365